Bond lengths and angles, calculated (isolated molecules, atoms numbered as in the SMILES, hydrogens last)

C=CNC(=O)[C@@H]1CCCC[C@@H](C(=O)N[C@@H]2CCCOC2)N1

bond: length (Å)
C1=C2: 1.332
C2-N3: 1.394
N3-C4: 1.369
C4=O5: 1.216
C4-C6: 1.534
C6-C7: 1.554
C7-C8: 1.524
C8-C9: 1.534
C9-C10: 1.526
C10-C11: 1.525
C11-C12: 1.529
C12=O13: 1.223
C12-N14: 1.348
N14-C15: 1.447
C15-C16: 1.530
C16-C17: 1.525
C17-C18: 1.519
C18-O19: 1.422
O19-C20: 1.417
C11-N21: 1.471
N21-C6: 1.454
C20-C15: 1.519
C1-H22: 1.081
C1-H23: 1.077
C2-H24: 1.079
N3-H25: 1.005
C6-H26: 1.094
C7-H27: 1.092
C7-H28: 1.091
C8-H29: 1.089
C8-H30: 1.091
C9-H31: 1.092
C9-H32: 1.092
C10-H33: 1.089
C10-H34: 1.092
C11-H35: 1.092
N14-H36: 1.009
C15-H37: 1.090
C16-H38: 1.094
C16-H39: 1.089
C17-H40: 1.092
C17-H41: 1.091
C18-H42: 1.098
C18-H43: 1.088
C20-H44: 1.089
C20-H45: 1.097
N21-H46: 1.012

angle: value (degrees)
C1-C2-N3: 123.7
C2-N3-C4: 122.8
N3-C4-O5: 122.5
N3-C4-C6: 115.5
O5-C4-C6: 121.9
C4-C6-C7: 114.2
C4-C6-N21: 112.2
C7-C6-N21: 114.0
C6-C7-C8: 113.5
C7-C8-C9: 111.9
C8-C9-C10: 114.1
C9-C10-C11: 114.8
C10-C11-C12: 108.0
C10-C11-N21: 113.0

C=CNC(=O)[C@@H]1CCCC[C@@H](C(=O)N[C@H]2CCCOC2)N1

bond: length (Å)
C1=C2: 1.334
C2-N3: 1.392
N3-C4: 1.356
C4=O5: 1.221
C4-C6: 1.529
C6-C7: 1.536
C7-C8: 1.527
C8-C9: 1.528
C9-C10: 1.528
C10-C11: 1.528
C11-C12: 1.537
C12=O13: 1.225
C12-N14: 1.347
N14-C15: 1.454
C15-C16: 1.529
C16-C17: 1.526
C17-C18: 1.519
C18-O19: 1.424
O19-C20: 1.417
C11-N21: 1.456
N21-C6: 1.455
C20-C15: 1.518
C1-H22: 1.081
C1-H23: 1.078
C2-H24: 1.080
N3-H25: 1.016
C6-H26: 1.092
C7-H27: 1.093
C7-H28: 1.088
C8-H29: 1.091
C8-H30: 1.095
C9-H31: 1.092
C9-H32: 1.094
C10-H33: 1.094
C10-H34: 1.095
C11-H35: 1.094
N14-H36: 1.005
C15-H37: 1.090
C16-H38: 1.089
C16-H39: 1.093
C17-H40: 1.091
C17-H41: 1.092
C18-H42: 1.088
C18-H43: 1.097
C20-H44: 1.088
C20-H45: 1.096
N21-H46: 1.009

angle: value (degrees)
C1-C2-N3: 123.1
C2-N3-C4: 122.0
N3-C4-O5: 124.1
N3-C4-C6: 115.8
O5-C4-C6: 120.1
C4-C6-C7: 108.7
C4-C6-N21: 112.6
C7-C6-N21: 115.9
C6-C7-C8: 113.3
C7-C8-C9: 113.5
C8-C9-C10: 116.6
C9-C10-C11: 114.0
C10-C11-C12: 115.9
C10-C11-N21: 113.1

C=CNC(=O)[C@@H]1CCCC[C@H](C(=O)N[C@@H]2CCCOC2)N1

bond: length (Å)
C1=C2: 1.333
C2-N3: 1.392
N3-C4: 1.366
C4=O5: 1.216
C4-C6: 1.520
C6-C7: 1.531
C7-C8: 1.527
C8-C9: 1.530
C9-C10: 1.529
C10-C11: 1.531
C11-C12: 1.531
C12=O13: 1.221
C12-N14: 1.353
N14-C15: 1.451
C15-C16: 1.524
C16-C17: 1.525
C17-C18: 1.517
C18-O19: 1.420
O19-C20: 1.408
C11-N21: 1.455
N21-C6: 1.462
C20-C15: 1.522
C1-H22: 1.081
C1-H23: 1.077
C2-H24: 1.079
N3-H25: 1.008
C6-H26: 1.098
C7-H27: 1.091
C7-H28: 1.094
C8-H29: 1.094
C8-H30: 1.091
C9-H31: 1.091
C9-H32: 1.091
C10-H33: 1.094
C10-H34: 1.091
C11-H35: 1.101
N14-H36: 1.005
C15-H37: 1.090
C16-H38: 1.095
C16-H39: 1.090
C17-H40: 1.092
C17-H41: 1.091
C18-H42: 1.098
C18-H43: 1.087
C20-H44: 1.102
C20-H45: 1.088
N21-H46: 1.018

angle: value (degrees)
C1-C2-N3: 123.8
C2-N3-C4: 122.8
N3-C4-O5: 123.7
N3-C4-C6: 114.5
O5-C4-C6: 121.8
C4-C6-C7: 106.8
C4-C6-N21: 111.0
C7-C6-N21: 112.8
C6-C7-C8: 116.1
C7-C8-C9: 113.0
C8-C9-C10: 114.8
C9-C10-C11: 113.4
C10-C11-C12: 112.7
C10-C11-N21: 113.1